Computed tautomers (gas phase, 298.15 K, machine-learned potential, ±0.018 eV):

tautomer A	tautomer B	ΔH (A to B) (eV)	ΔG (A to B) (eV)
NCC1=C(O)OC(C2CC2)C1	NCC1CC(C2CC2)OC1=O	-0.968	-0.981
NCC1=C(O)OC(C=O)C1	NCC1CC(C=O)OC1=O	-0.897	-0.905
NCC1CC(=CO)OC1=O	NCC1CC(C=O)OC1=O	-0.240	-0.256
NCC1=C(O)OC(=CO)C1	NCC1CC(C=O)OC1=O	-1.143	-1.162
NCC1=C(O)OC(CN)C1	NCC1CC(CN)C(=O)O1	-0.999	-0.996
NCC1=C(O)OC(CO)C1	NCC1CC(CO)OC1=O	-0.908	-0.921
NCC1=C(O)OC(Cl)C1	NCC1CC(Cl)OC1=O	-0.922	-0.926
NCC1=C(O)OC(F)C1	NCC1CC(F)OC1=O	-0.927	-0.932
NCC1CC(N)=C(O)O1	NCC1CC(N)C(=O)O1	-1.106	-1.071
NCC1C=C(N)C(O)O1	NCC1CC(N)C(=O)O1	-0.731	-0.774
N=C1CC(CN)OC1O	NCC1CC(N)C(=O)O1	-0.752	-0.802
NCC1CC(O)=C(O)O1	NCC1CC(O)C(=O)O1	-1.208	-1.175
NCC1C=C(O)C(O)O1	NCC1CC(O)C(=O)O1	-0.901	-0.916
NCC1CC(=O)C(O)O1	NCC1CC(O)C(=O)O1	-0.533	-0.564